## Computed tautomeric equilibria (isolated molecules, 298.15 K, ±1.4 to 3 kJ/mol)

tautomer A	tautomer B	ΔH (A to B) (kJ/mol)	ΔG (A to B) (kJ/mol)
C=CCCSSC=C(O)O	C=CCCSSCC(=O)O	-76	-76
OC=C1CCCN1	O=CC1CCCN1	-22	-22
C=C(O)CC(CO)CO	CC(=O)CC(CO)CO	-60	-59
CC(O)=CC(CO)CO	CC(=O)CC(CO)CO	-49	-48
NC1C=C(O)N(c2ccccc2)C1	NC1CC(=O)N(c2ccccc2)C1	-113	-112
OC1=C(c2ccccc2)CC(c2ccccc2)O1	O=C1OC(c2ccccc2)CC1c1ccccc1	-79	-78
C=CCN=C(O)OCF	C=CCNC(=O)OCF	-87	-91
CCC(O)C(O)=[N+]([O-])O	CCC(O)C(O)[N+](=O)[O-]	-51	-47
COc1cnc(C)[nH]1	COc1c[nH]c(C)n1	-10	-12
C=C1NC=C(OC)N1	COc1c[nH]c(C)n1	-121	-125